Interaction energies, computed (isolated molecules, molecules kept rigid in the shapes that they have in contact, zero with the same shapes far apart, from a machine-learned potential, ±0.4 kJ/mol):

**C=C(C)[C@@H](O)S and methylamine, CN, H···N**

distance (Å): energy (kJ/mol)
1.42: -14.7
1.62: -39.1
1.82: -44.4
2.02: -41.6
2.22: -35.9
2.52: -26.9
2.82: -19.4
3.32: -11.1
3.82: -6.5
4.82: -2.6
5.82: -1.1
7.82: -0.3

**C[C@@H](F)C(F)F and formaldehyde, C=O, C···O**

2.74: -5.8
2.94: -13.8
3.14: -15.6
3.34: -14.7
3.54: -12.8
3.84: -9.9
4.14: -7.5
4.64: -4.7
5.14: -3.1
6.14: -1.4
7.14: -0.8
9.14: -0.3

**C=NCCN and ethane, CC, N···C**

3.36: -4.2
3.56: -7.4
3.76: -8.2
3.96: -7.8
4.16: -6.9
4.46: -5.4
4.76: -4.1
5.26: -2.5
5.76: -1.5
6.76: -0.6
7.76: -0.3
9.76: -0.1

**NCO and acetaldehyde, CC=O, H···O**

1.54: -10.4
1.74: -25.4
1.94: -28.7
2.14: -27.0
2.34: -23.6
2.64: -18.2
2.94: -13.7
3.44: -8.5
3.94: -5.5
4.94: -2.7
5.94: -1.5
7.94: -0.6

**butane, CCCC and acetic acid, CC(=O)O, C···C**

3.29: -3.7
3.49: -9.6
3.69: -10.9
3.89: -10.2
4.09: -8.7
4.39: -6.5
4.69: -4.6
5.19: -2.6
5.69: -1.5
6.69: -0.6
7.69: -0.3
9.69: -0.1

**tetramethylammonium, C[N+](C)(C)C and acetamide, CC(N)=O, C···O**

2.79: -64.9
2.99: -77.0
3.19: -79.9
3.39: -78.0
3.59: -73.6
3.89: -65.3
4.19: -57.1
4.69: -45.4
5.19: -36.7
6.19: -25.5
7.19: -18.8
9.19: -11.2